# Vibrations (computed, gas phase, harmonic)

## C[S@](=O)[C@H]1O[C@H]1C(=O)O, C4H6O4S

Harmonic vibrations (cm^-1): 49, 65, 180, 201, 215, 233, 285, 337, 400, 491, 519, 609, 676, 703, 724, 772, 857, 882, 960, 966, 985, 1095, 1105, 1145, 1250, 1331, 1338, 1344, 1417, 1454, 1457, 1473, 1818, 3049, 3106, 3158, 3167, 3170, 3412
Zero-point energy: 66.3 kcal/mol
Entropy at 298.15 K (vibrations below 60 cm^-1 counted as 60): 396.7 J/(mol K)
Rotational constants (GHz): 2.956, 0.979, 0.842

## C[S@](=O)[C@H]1O[C@@H]1C(=O)O, C4H6O4S

Harmonic vibrations (cm^-1): 45, 72, 122, 156, 203, 228, 262, 336, 376, 449, 517, 596, 651, 687, 698, 801, 864, 927, 936, 960, 983, 1093, 1127, 1140, 1173, 1241, 1275, 1332, 1363, 1455, 1471, 1475, 1832, 3047, 3140, 3154, 3168, 3193, 3770
Zero-point energy: 66.2 kcal/mol
Entropy at 298.15 K (vibrations below 60 cm^-1 counted as 60): 404.9 J/(mol K)
Rotational constants (GHz): 3.408, 0.768, 0.689

## C[S@](=O)[C@H]1O[C@H]1C(C)(C)C, C7H14O2S

Harmonic vibrations (cm^-1): 61, 67, 128, 155, 198, 221, 231, 251, 270, 281, 308, 314, 347, 380, 400, 407, 524, 569, 678, 689, 791, 852, 892, 946, 949, 956, 964, 968, 986, 1045, 1055, 1105, 1120, 1160, 1243, 1260, 1269, 1322, 1331, 1357, 1402, 1405, 1426, 1452, 1460, 1473, 1487, 1490, 1492, 1512, 1514, 1528, 3028, 3031, 3040, 3043, 3081, 3092, 3104, 3107, 3110, 3113, 3118, 3131, 3148, 3158
Zero-point energy: 127.2 kcal/mol
Entropy at 298.15 K (vibrations below 60 cm^-1 counted as 60): 446.9 J/(mol K)
Rotational constants (GHz): 2.099, 0.737, 0.660

## C[S@](=O)[C@@H]1O[C@H]1C(C)(C)C, C7H14O2S

Harmonic vibrations (cm^-1): 41, 78, 86, 135, 209, 222, 226, 238, 267, 273, 294, 327, 345, 365, 397, 419, 478, 537, 696, 768, 819, 845, 913, 950, 954, 956, 966, 968, 980, 1050, 1054, 1105, 1115, 1153, 1225, 1248, 1267, 1298, 1328, 1333, 1402, 1403, 1427, 1457, 1470, 1473, 1488, 1493, 1497, 1512, 1514, 1532, 3029, 3031, 3038, 3043, 3105, 3106, 3110, 3111, 3114, 3117, 3122, 3133, 3150, 3161
Zero-point energy: 127.2 kcal/mol
Entropy at 298.15 K (vibrations below 60 cm^-1 counted as 60): 451.8 J/(mol K)
Rotational constants (GHz): 2.326, 0.617, 0.566

## C[S@](=O)[C@@H]1O[C@@H]1C=O, C4H6O3S

Harmonic vibrations (cm^-1): 46, 91, 177, 207, 233, 288, 300, 368, 416, 514, 550, 673, 698, 864, 889, 950, 973, 981, 1046, 1100, 1128, 1145, 1254, 1313, 1338, 1375, 1439, 1455, 1476, 1763, 3043, 3045, 3116, 3146, 3150, 3162
Zero-point energy: 62.5 kcal/mol
Entropy at 298.15 K (vibrations below 60 cm^-1 counted as 60): 382.1 J/(mol K)
Rotational constants (GHz): 2.474, 1.526, 1.263

## C[S@](=O)[C@H]1O[C@H]1CCl, C4H7ClO2S

Harmonic vibrations (cm^-1): 44, 58, 157, 208, 225, 236, 300, 332, 392, 476, 514, 675, 698, 775, 819, 886, 950, 966, 978, 1054, 1103, 1123, 1157, 1227, 1274, 1301, 1332, 1353, 1456, 1473, 1476, 1501, 3048, 3106, 3107, 3142, 3155, 3166, 3194
Zero-point energy: 69.2 kcal/mol
Entropy at 298.15 K (vibrations below 60 cm^-1 counted as 60): 396.8 J/(mol K)
Rotational constants (GHz): 2.677, 0.915, 0.773